**Deprotonation enthalpies of CC(=O)Oc1ccccc1C(F)(F)F (calculated, gas phase, 298.15 K, ±0.03 eV)**

| ion formed | atom | deprotonation enthalpy (eV) |
| --- | --- | --- |
| [CH2-]C(=O)Oc1ccccc1C(F)(F)F | C | 15.462 |